Computed isomers of C16H22ClN3OS (isolated molecules, 298.15 K, ±1.3 kJ/mol)

{"isomer": "Nc1ccc(NCNC(=O)[C@H]2C[C@@H]3CCCC[C@H]3S2)cc1Cl", "delta_h_relative_to_the_lowest_isomer_listed_kj_per_mol": 0}
{"isomer": "Nc1ccc(NCNC(=O)[C@H]2C[C@H]3CCCC[C@@H]3S2)cc1Cl", "delta_h_relative_to_the_lowest_isomer_listed_kj_per_mol": 5}
{"isomer": "Nc1ccc(NCNC(=O)[C@H]2C[C@H]3CCCC[C@H]3S2)cc1Cl", "delta_h_relative_to_the_lowest_isomer_listed_kj_per_mol": 5}
{"isomer": "Nc1ccc(NCNC(=O)[C@H]2C[C@@H]3CCCC[C@@H]3S2)cc1Cl", "delta_h_relative_to_the_lowest_isomer_listed_kj_per_mol": 5}